# Calculated bonds broken and formed (isolated molecules, 298.15 K, bond dissociation enthalpies in kJ/mol, ±2 kJ/mol)

COc1ccc(C(C)=CO)cc1 + Cl -> CC(=CO)c1ccc(Cl)cc1 + CO: ΔH 13.5 kJ/mol
  broken: C-O in COc1ccc(C(C)=CO)cc1 426.3, Cl-H in Cl 431.1
  formed: C-Cl in CC(=CO)c1ccc(Cl)cc1 405.8, O-H in CO 438.1

COc1ccc(C(C)=Cc2ccco2)cc1 + F -> Fc1ccco1 + C=C(C)c1ccc(OC)cc1: ΔH 84.1 kJ/mol
  broken: C-C in COc1ccc(C(C)=Cc2ccco2)cc1 526.3, F-H in F 570.3
  formed: C-F in Fc1ccco1 546.6, C-H in C=C(C)c1ccc(OC)cc1 465.9

C#CC=C(C)O + OO -> C#CO + CC(O)=CO: ΔH -155.1 kJ/mol
  broken: C-C in C#CC=C(C)O 603.3, O-O in OO 209.5
  formed: C-O in C#CO 512.3, C-O in CC(O)=CO 455.6

C#CC=C(O)CCCl + N -> NCCl + C#CC=C(C)O: ΔH 17.7 kJ/mol
  broken: C-C in C#CC=C(O)CCCl 307.1, N-H in N 448.6
  formed: C-N in NCCl 372.5, C-H in C#CC=C(C)O 365.5